Conformers of O=C[C@]12CC[C@@H]1CN[C@@H](C(F)(F)F)SC2, computed (isolated molecules, atoms numbered as in the SMILES, hydrogens last, from a machine-learned potential, ±0.1 kcal/mol):

conformer	shape	relative energy (kcal/mol)
1	O1-C2-C3-C4 -143°; N8-C9-C10-F11 -58°	0.00
2	O1-C2-C3-C4 81°; N8-C9-C10-F11 -178°	1.62
3	O1-C2-C3-C4 -144°; N8-C9-C10-F11 -171°	2.65
4	O1-C2-C3-C4 45°; N8-C9-C10-F11 76°	2.86